## Calculated conformers (gas phase, atoms numbered as in the SMILES, hydrogens last, ±0.004 eV)

### Cc1nncc(C(=O)Cc2nccnn2)c1/C=C/C=N\O

conformer,shape,relative energy (eV)
1,C5-C6-C7-O8 -53°; C6-C7-C9-C10 -26°; C7-C9-C10-N11 -61°; C6-C16-C17-C18 -41°; C17-C18-C19-N20 -178°,0.000
2,C5-C6-C7-O8 -140°; C6-C7-C9-C10 45°; C7-C9-C10-N11 -139°; C6-C16-C17-C18 139°; C17-C18-C19-N20 -180°,0.073
3,C5-C6-C7-O8 50°; C6-C7-C9-C10 -117°; C7-C9-C10-N11 -50°; C6-C16-C17-C18 44°; C17-C18-C19-N20 -176°,0.095
4,C5-C6-C7-O8 -49°; C6-C7-C9-C10 -114°; C7-C9-C10-N11 -127°; C6-C16-C17-C18 -35°; C17-C18-C19-N20 -173°,0.100

### Cc1nncc(C(=O)Cc2nccnn2)c1/C=C\C=N\O

conformer,shape,relative energy (eV)
1,C5-C6-C7-O8 -51°; C6-C7-C9-C10 -34°; C7-C9-C10-N11 -59°; C6-C16-C17-C18 -55°; C17-C18-C19-N20 176°,0.000
2,C5-C6-C7-O8 134°; C6-C7-C9-C10 -1°; C7-C9-C10-N11 -83°; C6-C16-C17-C18 -68°; C17-C18-C19-N20 23°; hydrogen bond O21-H···N11 1.88 Å,0.010
3,C5-C6-C7-O8 142°; C6-C7-C9-C10 -50°; C7-C9-C10-N11 150°; C6-C16-C17-C18 -108°; C17-C18-C19-N20 -175°,0.028
4,C5-C6-C7-O8 133°; C6-C7-C9-C10 -69°; C7-C9-C10-N11 80°; C6-C16-C17-C18 -99°; C17-C18-C19-N20 179°,0.030
5,C5-C6-C7-O8 -57°; C6-C7-C9-C10 -39°; C7-C9-C10-N11 108°; C6-C16-C17-C18 -57°; C17-C18-C19-N20 178°,0.062

### COC(=O)CCCC#N

conformer,shape,relative energy (eV)
1,C1-O2-C3-O4 0°; O2-C3-C5-C6 178°; C3-C5-C6-C7 -68°; C5-C6-C7-C8 -59°,0.000
2,C1-O2-C3-O4 0°; O2-C3-C5-C6 179°; C3-C5-C6-C7 -68°; C5-C6-C7-C8 -177°,0.043
3,C1-O2-C3-O4 0°; O2-C3-C5-C6 -180°; C3-C5-C6-C7 178°; C5-C6-C7-C8 61°,0.048
4,C1-O2-C3-O4 0°; O2-C3-C5-C6 -179°; C3-C5-C6-C7 -180°; C5-C6-C7-C8 180°,0.082

### CCOc1cccc(N[C@H](C#N)c2cnc3c(c2)C[C@H](N)OC3)c1

conformer,shape,relative energy (eV)
1,C1-C2-O3-C4 -179°; C2-O3-C4-C5 -1°; C7-C8-N9-C10 -18°; C8-N9-C10-C11 -60°; N9-C10-C13-C14 -65°,0.000
2,C1-C2-O3-C4 -179°; C2-O3-C4-C5 179°; C7-C8-N9-C10 160°; C8-N9-C10-C11 -159°; N9-C10-C13-C14 -145°,0.010
3,C1-C2-O3-C4 179°; C2-O3-C4-C5 1°; C7-C8-N9-C10 17°; C8-N9-C10-C11 54°; N9-C10-C13-C14 154°,0.039
4,C1-C2-O3-C4 -177°; C2-O3-C4-C5 177°; C7-C8-N9-C10 -163°; C8-N9-C10-C11 179°; N9-C10-C13-C14 36°,0.080
5,C1-C2-O3-C4 179°; C2-O3-C4-C5 -178°; C7-C8-N9-C10 162°; C8-N9-C10-C11 -56°; N9-C10-C13-C14 -71°,0.125

### CC(=O)CCC(=O)COC(F)(F)F

conformer,shape,relative energy (eV)
1,C1-C2-C4-C5 -176°; C2-C4-C5-C6 63°; C4-C5-C6-O7 29°; C5-C6-C8-O9 -28°; C6-C8-O9-C10 -87°,0.000
2,C1-C2-C4-C5 165°; C2-C4-C5-C6 -65°; C4-C5-C6-O7 -12°; C5-C6-C8-O9 22°; C6-C8-O9-C10 -176°,0.011
3,C1-C2-C4-C5 -179°; C2-C4-C5-C6 -64°; C4-C5-C6-O7 -31°; C5-C6-C8-O9 32°; C6-C8-O9-C10 -167°,0.013
4,C1-C2-C4-C5 178°; C2-C4-C5-C6 -64°; C4-C5-C6-O7 -41°; C5-C6-C8-O9 173°; C6-C8-O9-C10 172°,0.055
5,C1-C2-C4-C5 -177°; C2-C4-C5-C6 64°; C4-C5-C6-O7 44°; C5-C6-C8-O9 -172°; C6-C8-O9-C10 -98°,0.058

### N[C@H](C=O)C(=O)NCC(=O)O

conformer,shape,relative energy (eV)
1,H12-N1-C2-C3 -131°; N1-C2-C3-O4 8°; N1-C2-C5-O6 -175°; C2-C5-N7-C8 179°; C5-N7-C8-C9 174°; hydrogen bond N1-H···O4 2.16 Å,0.000
2,H12-N1-C2-C3 -133°; N1-C2-C3-O4 11°; N1-C2-C5-O6 -175°; C2-C5-N7-C8 168°; C5-N7-C8-C9 -74°; hydrogen bond N1-H···O4 2.15 Å,0.011
3,H12-N1-C2-C3 -133°; N1-C2-C3-O4 10°; N1-C2-C5-O6 -176°; C2-C5-N7-C8 172°; C5-N7-C8-C9 -82°; hydrogen bond N1-H···O4 2.15 Å; hydrogen bond N7-H···N1 2.16 Å,0.061
4,H12-N1-C2-C3 -11°; N1-C2-C3-O4 8°; N1-C2-C5-O6 -172°; C2-C5-N7-C8 -175°; C5-N7-C8-C9 92°; hydrogen bond N1-H···O4 2.16 Å; hydrogen bond N7-H···N1 2.15 Å,0.067